Electron affinities of radicals (computed, isolated molecules, 298.15 K, machine-learned potential, ±0.5 kcal/mol)

| radical | anion | electron affinity (kcal/mol) |
| --- | --- | --- |
| [NH]CCOC(=S)CC(=O)O | [NH-]CCOC(=S)CC(=O)O | 26.8 |
| [NH]CCOC(=S)COC(F)(F)F | [NH-]CCOC(=S)COC(F)(F)F | 35.0 |
| [NH]CCOC(=S)Cc1ccc(C(F)(F)F)cc1 | [NH-]CCOC(=S)Cc1ccc(C(F)(F)F)cc1 | 35.2 |
| NCCOC(=S)[CH]C(=O)O | NCCOC(=S)[CH-]C(=O)O | 70.5 |
| NCCOC(=S)CC([O])=O | NCCOC(=S)CC(=O)[O-] | 93.8 |